**Proton affinities, computed (isolated molecules, 298.15 K, ±2 kJ/mol)**

**CC(=O)Nc1nc(Cc2ccccc2)c[nH]1**

ion formed: atom | proton affinity (kJ/mol)
- CC(=O)Nc1[nH]cc(Cc2ccccc2)[nH+]1: N | 973.5

**CC(=O)Nc1nc(F)c[nH]1**

- CC(=O)Nc1[nH]cc(F)[nH+]1: N | 908.8
- CC(=[OH+])Nc1nc(F)c[nH]1: O | 833.4

**CC(=O)Nc1nc(OC(C)=O)c[nH]1**

- CC(=O)Nc1[nH]cc(OC(C)=O)[nH+]1: N | 948.2
- CC(=O)Oc1c[nH]c(NC(C)=[OH+])n1: O | 899.8

**CC(=O)Nc1nc(S(C)(=O)=O)c[nH]1**

- CC(=O)Nc1[nH]cc(S(C)(=O)=O)[nH+]1: N | 914.3
- CC(=[OH+])Nc1nc(S(C)(=O)=O)c[nH]1: O | 865.3
- CC(=O)Nc1nc(S(C)(=O)=[OH+])c[nH]1: O | 856.1

**CC(=O)Nc1nc([N+](=O)[O-])c[nH]1**

- CC(=O)Nc1[nH]cc([N+](=O)[O-])[nH+]1: N | 890.2
- CC(=[OH+])Nc1nc([N+](=O)[O-])c[nH]1: O | 850.5

**CC(=O)Nc1ncc[nH]1**

- CC(=O)Nc1[nH]cc[nH+]1: N | 950.1
- CC(=[OH+])Nc1ncc[nH]1: O | 849.6